Distorted molecules: calculated positions (Å) and forces (eV/Å, ±0.009); atoms in the order of the SMILES, hydrogens last

**COC(=O)/C=C/[C@@H]1C[C@H]1c1ccc(F)cc1**

Energy above the relaxed shape: 3.429 eV

29
positions, forces
C -0.630 -3.394 4.960 3.441 2.170 1.267
O 0.060 -2.771 3.782 -0.942 -1.745 1.098
C -0.518 -1.616 3.423 0.484 -0.594 1.704
O -1.415 -1.123 4.057 -0.702 0.546 -0.306
C 0.207 -1.101 2.326 3.047 -0.111 -4.372
C -0.085 -0.015 1.587 -2.329 0.216 3.746
C 0.492 0.406 0.377 -0.568 4.241 0.804
C 0.787 2.070 0.343 -1.502 -0.936 -0.691
C -0.286 1.377 -0.438 1.983 -1.391 -4.742
C -0.105 1.161 -1.997 1.679 1.404 -0.278
C -0.515 -0.024 -2.673 -0.797 0.016 2.513
C -0.259 -0.164 -4.026 -1.517 -1.576 -2.978
C 0.287 0.865 -4.858 -0.347 0.386 9.261
F 0.309 0.645 -6.065 0.576 -0.143 -5.721
C 0.751 2.025 -4.151 -0.123 1.607 -3.582
C 0.568 2.202 -2.770 -1.301 -2.580 -0.178
H -0.540 -2.499 5.761 -0.604 -2.625 -1.397
H -0.014 -4.316 5.236 -0.876 1.519 -0.435
H -1.623 -3.633 4.709 -1.156 -0.140 -0.159
H 1.078 -1.687 1.821 -1.696 0.398 1.548
H -0.878 0.623 2.110 0.827 -0.597 -1.326
H 1.336 -0.012 -0.018 1.614 -1.604 -1.134
H 0.230 2.613 1.105 1.198 0.149 0.361
H 1.704 2.462 -0.194 -1.364 -0.651 0.978
H -1.327 1.443 -0.382 -1.354 0.546 1.477
H -1.118 -0.791 -1.989 1.497 1.411 -1.968
H -0.706 -1.061 -4.693 1.130 1.857 1.976
H 1.068 2.928 -4.898 -0.408 -2.112 2.220
H 0.877 3.120 -2.322 0.109 0.336 0.313

Bond to hydrogen, length, relaxed length, force on H away from its neighbour:
C1–H17 1.204 1.086 -2.925
C1–H18 1.143 1.084 -1.803
C1–H19 1.052 1.087 1.161
C5–H20 1.165 1.081 -2.139
C6–H21 1.144 1.086 -1.512
C7–H22 1.021 1.081 2.429
C8–H23 1.089 1.079 -0.286
C8–H24 1.133 1.079 -1.793
C9–H25 1.045 1.082 1.463
C11–H26 1.192 1.082 -2.796
C12–H27 1.204 1.080 -2.898
C15–H28 1.214 1.078 -3.043
C16–H29 1.067 1.082 0.452

**CC(=O)C/C=C/COO**

Energy above the relaxed shape: 6.401 eV

19
positions, forces
C -1.779 2.798 -0.026 1.460 -5.110 -5.281
C -0.758 1.424 -0.186 2.230 2.732 -2.575
O 0.254 1.340 -0.994 -4.605 0.658 3.496
C -1.204 0.327 0.701 6.502 -2.420 2.136
C -0.261 -0.945 0.385 2.871 0.278 -0.127
C 1.107 -1.328 0.711 -9.081 5.528 2.199
C 1.771 -2.238 -0.119 7.260 -2.237 4.492
O 2.709 -1.536 -1.004 4.745 -5.704 7.545
O 1.934 -0.922 -1.716 -1.208 -5.879 -14.992
H -2.615 2.179 -0.627 0.997 2.248 1.618
H -1.942 3.106 0.923 -0.919 0.229 2.996
H -1.366 3.606 -0.602 -0.008 0.078 -0.497
H -0.814 0.572 1.745 -0.928 0.372 -0.999
H -2.158 -0.023 0.777 -2.818 -0.173 -0.196
H -0.503 -1.372 -0.525 -1.221 -1.095 -1.822
H 1.161 -0.646 1.620 2.451 -1.573 -0.706
H 2.540 -2.720 0.763 -1.457 0.550 -2.605
H 1.314 -3.083 -0.537 -1.159 -0.464 -1.073
H 1.614 -0.253 -1.404 -5.109 11.983 6.390

Bond to hydrogen, length, relaxed length, force on H away from its neighbour:
C1–H10 1.201 1.091 -2.662
C1–H11 1.011 1.090 3.030
C1–H12 1.075 1.085 0.322
C4–H13 1.141 1.093 -1.151
C4–H14 1.019 1.092 2.683
C5–H15 1.034 1.084 2.342
C6–H16 1.138 1.085 -1.391
C7–H17 1.266 1.089 -2.910
C7–H18 1.048 1.091 1.308
O9–H19 0.805 0.972 14.474

**COc1ccc(COC(=O)/C=C/S)cc1**

Energy above the relaxed shape: 9.715 eV

27
positions, forces
C -4.000 0.204 -2.358 2.961 0.639 -4.636
O -2.791 1.222 -2.264 -12.699 1.447 -2.851
C -1.738 0.645 -2.213 9.450 3.199 4.369
C -0.767 1.685 -1.805 -1.778 3.739 -5.524
C 0.513 1.483 -1.424 -2.473 0.673 -1.063
C 0.790 0.234 -1.089 3.979 -6.927 3.664
C 2.291 0.003 -0.469 -16.124 -12.010 3.907
O 2.385 0.199 0.855 1.741 3.573 -1.114
C 1.918 -0.599 1.674 -1.591 -7.284 5.875
O 1.464 -1.811 1.465 1.546 5.321 0.439
C 2.208 -0.100 3.208 -1.418 -0.274 -3.192
C 1.766 -0.979 4.147 -0.069 0.834 -3.866
S 1.606 -0.531 5.692 0.042 1.594 4.518
C -0.110 -0.942 -1.067 -1.351 3.039 -0.570
C -1.422 -0.440 -1.572 1.196 -9.945 1.956
H -3.589 -0.588 -3.113 -0.623 0.794 1.998
H -4.804 0.591 -2.994 0.154 0.806 1.019
H -4.217 -0.117 -1.398 -0.516 -0.671 1.577
H -1.147 2.736 -2.390 1.329 -2.451 2.215
H 1.261 2.189 -1.494 1.200 1.612 0.302
H 2.322 -1.290 -0.846 0.423 3.367 1.818
H 2.926 0.287 -0.942 13.365 7.189 -9.216
H 2.425 1.027 3.350 -0.109 -2.242 -0.059
H 1.241 -1.908 3.836 0.868 0.587 0.157
H 2.111 0.786 5.686 -0.493 -1.486 -0.308
H -0.072 -2.081 -0.583 0.514 3.696 -1.390
H -2.155 -1.306 -1.528 0.476 1.184 -0.022

Bond to hydrogen, length, relaxed length, force on H away from its neighbour:
C1–H16 1.169 1.091 -2.048
C1–H17 1.096 1.085 -0.420
C1–H18 1.035 1.091 1.779
C4–H19 1.261 1.080 -3.470
C5–H20 1.031 1.083 1.954
C7–H21 1.347 1.087 -3.731
C7–H22 0.841 1.086 17.698
C11–H23 1.156 1.080 -2.213
C12–H24 1.111 1.083 -0.945
S13–H25 1.411 1.338 -1.563
C14–H26 1.238 1.081 -3.928
C15–H27 1.135 1.079 -1.211

**O=C(O)Cc1cc(=O)c2ccccc2o1**

Energy above the relaxed shape: 8.166 eV

23
positions, forces
O 0.086 3.074 0.777 -4.637 0.217 0.246
C -1.162 2.976 1.002 9.819 8.691 5.142
O -1.763 3.825 1.977 -3.311 -5.758 -2.699
C -1.930 2.002 0.671 4.157 -7.537 -2.960
C -1.199 0.831 0.080 4.926 -3.224 -3.458
C -1.203 0.481 -1.267 -3.592 3.788 -2.218
C -0.435 -0.532 -1.944 0.534 -3.368 -2.776
O -0.592 -0.950 -3.218 0.867 2.378 6.174
C 0.489 -1.236 -0.912 -1.175 -0.966 -7.967
C 1.357 -2.267 -1.295 -4.870 3.470 -3.314
C 2.056 -2.881 -0.481 11.130 -6.261 5.540
C 2.339 -2.492 0.919 -6.135 2.324 -3.730
C 1.342 -1.553 1.262 2.535 0.369 1.815
C 0.561 -0.888 0.308 -0.191 0.621 3.545
O -0.091 0.148 0.746 -4.056 4.133 2.914
H -1.199 4.485 2.039 4.235 5.064 0.857
H -2.499 2.084 -0.053 -5.825 2.129 -6.772
H -2.440 1.560 1.306 -4.991 -2.901 6.982
H -1.937 1.211 -2.112 2.038 -2.436 2.855
H 1.373 -2.570 -2.254 -0.177 -0.674 -3.272
H 3.047 -3.642 -0.955 -3.425 1.932 1.320
H 2.990 -2.938 1.550 1.858 -1.234 1.721
H 1.279 -0.996 2.205 0.284 -0.755 0.055

Bond to hydrogen, length, relaxed length, force on H away from its neighbour:
O3–H16 0.870 0.966 6.645
C4–H17 0.924 1.088 9.077
C4–H18 0.927 1.091 8.915
C6–H19 1.336 1.079 -4.256
C10–H20 1.006 1.080 3.320
C11–H21 1.336 1.079 -4.108
C12–H22 1.010 1.080 2.817
C13–H23 1.097 1.080 -0.352

**C[S@@](=O)C#CC[N+](=O)[O-]**

Energy above the relaxed shape: 5.882 eV

14
positions, forces
C 2.053 1.404 1.493 -8.806 -10.646 -5.191
S 0.747 2.400 0.426 2.899 -3.167 -1.126
O 1.638 2.566 -0.773 -1.464 0.958 0.438
C -0.238 0.896 0.080 3.284 5.082 2.521
C -0.868 0.131 -0.535 -4.779 -6.594 -2.746
C -1.835 -1.084 -0.987 10.151 6.827 -7.901
N -1.355 -2.298 -0.797 5.939 -3.384 9.018
O -1.934 -3.255 -1.100 -2.191 -3.062 -2.512
O -0.378 -2.415 0.228 -2.677 0.932 -3.980
H 2.630 2.054 1.796 5.703 5.863 4.000
H 2.514 0.512 0.789 -0.724 3.065 0.936
H 1.315 0.586 1.986 1.940 2.595 0.648
H -1.728 -1.007 -2.340 -0.630 0.032 3.695
H -2.687 -0.779 -0.807 -8.645 1.500 2.200

Bond to hydrogen, length, relaxed length, force on H away from its neighbour:
C1–H10 0.920 1.087 9.032
C1–H11 1.226 1.087 -3.039
C1–H12 1.207 1.088 -2.680
C6–H13 1.359 1.088 -3.725
C6–H14 0.923 1.088 8.908

**N=C(CBr)c1ccncc1**

Energy above the relaxed shape: 6.025 eV

17
positions, forces
N -1.580 1.999 -0.161 6.580 -8.723 5.061
C -0.888 0.848 -0.646 -2.047 5.776 4.770
C -0.793 0.763 -2.076 3.279 -3.746 -3.087
Br -1.936 1.881 -3.154 0.499 -0.127 0.067
C -0.019 -0.175 0.408 -1.993 2.750 -9.831
C 0.401 0.347 1.530 -4.442 6.344 4.147
C 0.950 -0.426 2.442 1.797 -4.028 3.891
N 1.297 -1.743 2.078 0.262 3.402 -0.248
C 1.269 -1.887 0.736 0.645 -2.131 -0.375
C 0.653 -1.203 -0.314 0.103 4.070 12.876
H -2.096 2.409 -0.779 -3.296 3.036 -5.276
H -1.092 -0.291 -2.309 -0.062 0.723 -0.325
H 0.447 0.661 -2.548 -3.589 0.982 1.503
H -0.297 1.370 2.052 2.461 -2.869 -2.156
H 1.003 -0.103 3.564 0.188 -0.914 -2.312
H 1.747 -2.760 0.435 0.839 -1.785 -0.250
H 0.494 -1.471 -1.179 -1.226 -2.763 -8.457

Bond to hydrogen, length, relaxed length, force on H away from its neighbour:
N1–H11 0.903 1.019 6.869
C3–H12 1.120 1.087 -0.596
C3–H13 1.331 1.087 -3.953
C6–H14 1.344 1.079 -4.299
C7–H15 1.169 1.083 -2.464
C9–H16 1.040 1.081 1.957
C10–H17 0.919 1.081 8.974